**Conformers, calculated (isolated molecules, atoms numbered as in the SMILES, hydrogens last, machine-learned potential, ±0.004 eV)**

C=CCSSCNC(C)=O:

conformer: shape, energy above the lowest (eV)
- 1: C1-C2-C3-S4 112°; C2-C3-S4-S5 -67°; C3-S4-S5-C6 93°; S4-S5-C6-N7 63°; S5-C6-N7-C8 84°, 0.000
- 2: C1-C2-C3-S4 -122°; C2-C3-S4-S5 54°; C3-S4-S5-C6 90°; S4-S5-C6-N7 -56°; S5-C6-N7-C8 -67°, 0.026
- 3: C1-C2-C3-S4 -111°; C2-C3-S4-S5 -64°; C3-S4-S5-C6 106°; S4-S5-C6-N7 -65°; S5-C6-N7-C8 -87°, 0.037
- 4: C1-C2-C3-S4 118°; C2-C3-S4-S5 70°; C3-S4-S5-C6 86°; S4-S5-C6-N7 63°; S5-C6-N7-C8 86°, 0.070

C=CCSSCOc1ccccc1:

- 1: C1-C2-C3-S4 -115°; C2-C3-S4-S5 62°; C3-S4-S5-C6 87°; S4-S5-C6-O7 -66°; S5-C6-O7-C8 -69°, 0.000
- 2: C1-C2-C3-S4 -108°; C2-C3-S4-S5 -172°; C3-S4-S5-C6 87°; S4-S5-C6-O7 -67°; S5-C6-O7-C8 -71°, 0.100
- 3: C1-C2-C3-S4 -108°; C2-C3-S4-S5 63°; C3-S4-S5-C6 84°; S4-S5-C6-O7 -74°; S5-C6-O7-C8 177°, 0.104
- 4: C1-C2-C3-S4 -116°; C2-C3-S4-S5 64°; C3-S4-S5-C6 -94°; S4-S5-C6-O7 -168°; S5-C6-O7-C8 -82°, 0.125
- 5: C1-C2-C3-S4 -109°; C2-C3-S4-S5 -167°; C3-S4-S5-C6 -85°; S4-S5-C6-O7 72°; S5-C6-O7-C8 -173°, 0.146

C=CCSSC[S@](C)=O:

- 1: C1-C2-C3-S4 -113°; C2-C3-S4-S5 58°; C3-S4-S5-C6 87°; S4-S5-C6-S7 -100°; S5-C6-S7-C8 -179°, 0.000
- 2: C1-C2-C3-S4 -118°; C2-C3-S4-S5 58°; C3-S4-S5-C6 87°; S4-S5-C6-S7 -82°; S5-C6-S7-C8 -68°, 0.017
- 3: C1-C2-C3-S4 -109°; C2-C3-S4-S5 -169°; C3-S4-S5-C6 -91°; S4-S5-C6-S7 93°; S5-C6-S7-C8 57°, 0.033
- 4: C1-C2-C3-S4 107°; C2-C3-S4-S5 165°; C3-S4-S5-C6 90°; S4-S5-C6-S7 -78°; S5-C6-S7-C8 -70°, 0.072
- 5: C1-C2-C3-S4 -106°; C2-C3-S4-S5 -170°; C3-S4-S5-C6 92°; S4-S5-C6-S7 -80°; S5-C6-S7-C8 -71°, 0.080

C=CCSSCc1ccc(C#N)cc1:

- 1: C1-C2-C3-S4 -116°; C2-C3-S4-S5 59°; C3-S4-S5-C6 91°; S4-S5-C6-C7 -63°; S5-C6-C7-C8 -73°, 0.000
- 2: C1-C2-C3-S4 113°; C2-C3-S4-S5 176°; C3-S4-S5-C6 92°; S4-S5-C6-C7 -56°; S5-C6-C7-C8 -77°, 0.030
- 3: C1-C2-C3-S4 114°; C2-C3-S4-S5 -69°; C3-S4-S5-C6 92°; S4-S5-C6-C7 60°; S5-C6-C7-C8 74°, 0.047
- 4: C1-C2-C3-S4 -117°; C2-C3-S4-S5 -67°; C3-S4-S5-C6 -92°; S4-S5-C6-C7 60°; S5-C6-C7-C8 -101°, 0.055
- 5: C1-C2-C3-S4 -112°; C2-C3-S4-S5 66°; C3-S4-S5-C6 -93°; S4-S5-C6-C7 178°; S5-C6-C7-C8 -86°, 0.057

CC#CCSSCC(C)(C)C:

- 1: C3-C4-S5-S6 65°; C4-S5-S6-C7 -90°; S5-S6-C7-C8 -93°; S6-C7-C8-C9 -180°, 0.000
- 2: C3-C4-S5-S6 61°; C4-S5-S6-C7 -91°; S5-S6-C7-C8 -95°; S6-C7-C8-C9 -180°, 0.002
- 3: C3-C4-S5-S6 -62°; C4-S5-S6-C7 92°; S5-S6-C7-C8 -165°; S6-C7-C8-C9 63°, 0.010
- 4: C3-C4-S5-S6 -65°; C4-S5-S6-C7 92°; S5-S6-C7-C8 -162°; S6-C7-C8-C9 66°, 0.012
- 5: C3-C4-S5-S6 180°; C4-S5-S6-C7 -89°; S5-S6-C7-C8 -93°; S6-C7-C8-C9 60°, 0.035

CC#CCSSC[C@H]1CO1:

- 1: C3-C4-S5-S6 73°; C4-S5-S6-C7 -85°; S5-S6-C7-C8 -59°; S6-C7-C8-C9 96°, 0.000
- 2: C3-C4-S5-S6 -175°; C4-S5-S6-C7 93°; S5-S6-C7-C8 -68°; S6-C7-C8-C9 97°, 0.043
- 3: C3-C4-S5-S6 55°; C4-S5-S6-C7 91°; S5-S6-C7-C8 -71°; S6-C7-C8-C9 100°, 0.064
- 4: C3-C4-S5-S6 59°; C4-S5-S6-C7 92°; S5-S6-C7-C8 -71°; S6-C7-C8-C9 100°, 0.064
- 5: C3-C4-S5-S6 -71°; C4-S5-S6-C7 108°; S5-S6-C7-C8 -66°; S6-C7-C8-C9 102°, 0.072